Calculated reaction energies (isolated molecules, 298.15 K, from a machine-learned potential, ±0.7 kcal/mol):

reaction	type	reaction enthalpy (kcal/mol)	Gibbs energy of reaction (kcal/mol)
COCc1cc(-c2ccc(C(F)(F)F)cc2)[nH]n1 + ClCl (chlorine) ⇌ COCc1n[nH]c(-c2ccc(C(F)(F)F)cc2)c1Cl + Cl (hydrogen chloride)	chlorination of the aromatic ring	-25.8	-25.1
COCc1cc(-c2ccc(C(F)(F)F)cc2)[nH]n1 + O[N+](=O)[O-] (nitric acid) ⇌ COCc1cc(-c2ccc(C(F)(F)F)cc2[N+](=O)[O-])[nH]n1 + O (water)	nitration of the aromatic ring with nitric acid	-24.1	-22.2
COCc1cc(C(N)=O)n[nH]1 + O[N+](=O)[O-] (nitric acid) ⇌ COCc1[nH]nc(C(N)=O)c1[N+](=O)[O-] + O (water)	nitration of the aromatic ring with nitric acid	-22.9	-21.2
COCc1cc(C(N)=O)n[nH]1 + O (water) ⇌ COCc1cc(C(=O)O)n[nH]1 + N (ammonia)	hydrolysis of the C(=O)-N bond	3.7	4.0
COCc1cc[nH]n1 + ClCl (chlorine) ⇌ ClCOCc1cc[nH]n1 + Cl (hydrogen chloride)	chlorination of a saturated carbon	-32.5	-31.7
COCc1cc[nH]n1 + O[N+](=O)[O-] (nitric acid) ⇌ COCc1cc([N+](=O)[O-])[nH]n1 + O (water)	nitration of the aromatic ring with nitric acid	-26.2	-24.8